**Conformers (computed, isolated molecules, atoms numbered as in the SMILES, hydrogens last, ±0.1 kcal/mol)**

**C=C/C=C(\CO)C(=O)[Si](C)(C)C**

| conformer | shape | energy above the lowest (kcal/mol) |
| --- | --- | --- |
| 1 | C1-C2-C3-C4 177°; C3-C4-C5-O6 117°; C4-C5-O6-H19 64°; C3-C4-C7-O8 -175°; C4-C7-Si9-C10 175°; hydrogen bond O6-H···O8 2.12 Å | 0.00 |
| 2 | C1-C2-C3-C4 179°; C3-C4-C5-O6 130°; C4-C5-O6-H19 -60°; C3-C4-C7-O8 -18°; C4-C7-Si9-C10 106° | 3.24 |
| 3 | C1-C2-C3-C4 -41°; C3-C4-C5-O6 -130°; C4-C5-O6-H19 -62°; C3-C4-C7-O8 -173°; C4-C7-Si9-C10 56°; hydrogen bond O6-H···O8 2.03 Å | 3.38 |
| 4 | C1-C2-C3-C4 179°; C3-C4-C5-O6 103°; C4-C5-O6-H19 174°; C3-C4-C7-O8 -14°; C4-C7-Si9-C10 176° | 5.75 |

**C=C/C=C(\CO)C(=O)c1ccc(C#N)cc1**

| conformer | shape | energy above the lowest (kcal/mol) |
| --- | --- | --- |
| 1 | C1-C2-C3-C4 -180°; C3-C4-C5-O6 100°; C4-C5-O6-H23 62°; C3-C4-C7-O8 -151°; C4-C7-C9-C10 36°; hydrogen bond O6-H···O8 2.18 Å | 0.00 |
| 2 | C1-C2-C3-C4 -177°; C3-C4-C5-O6 -136°; C4-C5-O6-H23 -69°; C3-C4-C7-O8 -155°; C4-C7-C9-C10 -145°; hydrogen bond O6-H···O8 2.17 Å | 0.22 |
| 3 | C1-C2-C3-C4 -178°; C3-C4-C5-O6 -109°; C4-C5-O6-H23 -139°; C3-C4-C7-O8 -148°; C4-C7-C9-C10 -148° | 2.32 |
| 4 | C1-C2-C3-C4 -177°; C3-C4-C5-O6 -74°; C4-C5-O6-H23 -73°; C3-C4-C7-O8 -156°; C4-C7-C9-C10 -146° | 2.38 |
| 5 | C1-C2-C3-C4 178°; C3-C4-C5-O6 124°; C4-C5-O6-H23 -59°; C3-C4-C7-O8 -40°; C4-C7-C9-C10 -34° | 3.95 |

**C=C/C=C(/COC)C(=O)C(=C)C**

| conformer | shape | energy above the lowest (kcal/mol) |
| --- | --- | --- |
| 1 | C1-C2-C3-C4 180°; C3-C4-C5-O6 -121°; C4-C5-O6-C7 -172°; C3-C4-C8-O9 -116°; C4-C8-C10-C11 13° | 0.00 |
| 2 | C1-C2-C3-C4 -178°; C3-C4-C5-O6 132°; C4-C5-O6-C7 -66°; C3-C4-C8-O9 -61°; C4-C8-C10-C11 -24° | 0.18 |
| 3 | C1-C2-C3-C4 179°; C3-C4-C5-O6 4°; C4-C5-O6-C7 -179°; C3-C4-C8-O9 122°; C4-C8-C10-C11 -10° | 0.39 |
| 4 | C1-C2-C3-C4 -179°; C3-C4-C5-O6 -15°; C4-C5-O6-C7 -80°; C3-C4-C8-O9 -121°; C4-C8-C10-C11 9° | 1.02 |

**C=C/C=C(\COC)C(=O)C1CC1**

| conformer | shape | energy above the lowest (kcal/mol) |
| --- | --- | --- |
| 1 | C1-C2-C3-C4 -180°; C3-C4-C5-O6 62°; C4-C5-O6-C7 68°; C3-C4-C8-O9 -159°; C4-C8-C10-C11 -140° | 0.00 |
| 2 | C1-C2-C3-C4 -177°; C3-C4-C5-O6 -69°; C4-C5-O6-C7 -176°; C3-C4-C8-O9 -165°; C4-C8-C10-C11 157° | 0.66 |
| 3 | C1-C2-C3-C4 179°; C3-C4-C5-O6 95°; C4-C5-O6-C7 177°; C3-C4-C8-O9 18°; C4-C8-C10-C11 156° | 1.08 |
| 4 | C1-C2-C3-C4 -178°; C3-C4-C5-O6 -11°; C4-C5-O6-C7 -179°; C3-C4-C8-O9 -163°; C4-C8-C10-C11 155° | 1.25 |

**C=C/C=C(/COC)C(=O)C1CCC1**

| conformer | shape | energy above the lowest (kcal/mol) |
| --- | --- | --- |
| 1 | C1-C2-C3-C4 -179°; C3-C4-C5-O6 126°; C4-C5-O6-C7 -67°; C3-C4-C8-O9 -33°; C4-C8-C10-C11 -66° | 0.00 |
| 2 | C1-C2-C3-C4 -179°; C3-C4-C5-O6 123°; C4-C5-O6-C7 176°; C3-C4-C8-O9 -28°; C4-C8-C10-C11 -173° | 0.76 |
| 3 | C1-C2-C3-C4 178°; C3-C4-C5-O6 -121°; C4-C5-O6-C7 -176°; C3-C4-C8-O9 27°; C4-C8-C10-C11 73° | 1.04 |
| 4 | C1-C2-C3-C4 -179°; C3-C4-C5-O6 -1°; C4-C5-O6-C7 -179°; C3-C4-C8-O9 24°; C4-C8-C10-C11 72° | 1.76 |
| 5 | C1-C2-C3-C4 -178°; C3-C4-C5-O6 10°; C4-C5-O6-C7 82°; C3-C4-C8-O9 -143°; C4-C8-C10-C11 -124° | 1.96 |

**C=C/C=C(\COC)C(=O)C1CCC1**

| conformer | shape | energy above the lowest (kcal/mol) |
| --- | --- | --- |
| 1 | C1-C2-C3-C4 -178°; C3-C4-C5-O6 -72°; C4-C5-O6-C7 -175°; C3-C4-C8-O9 177°; C4-C8-C10-C11 178° | 0.00 |
| 2 | C1-C2-C3-C4 180°; C3-C4-C5-O6 112°; C4-C5-O6-C7 -71°; C3-C4-C8-O9 -11°; C4-C8-C10-C11 -78° | 0.20 |
| 3 | C1-C2-C3-C4 178°; C3-C4-C5-O6 -109°; C4-C5-O6-C7 70°; C3-C4-C8-O9 -16°; C4-C8-C10-C11 171° | 0.67 |
| 4 | C1-C2-C3-C4 180°; C3-C4-C5-O6 -115°; C4-C5-O6-C7 71°; C3-C4-C8-O9 0°; C4-C8-C10-C11 -96° | 0.69 |
| 5 | C1-C2-C3-C4 179°; C3-C4-C5-O6 -110°; C4-C5-O6-C7 71°; C3-C4-C8-O9 -15°; C4-C8-C10-C11 176° | 0.96 |